## Calculated conformers (gas phase, atoms numbered as in the SMILES, hydrogens last, ±0.1 kcal/mol)

### CC#CCC(=O)O/N=C/c1ccc(C#N)cc1

conformer	shape	ΔE (kcal/mol)
1	C3-C4-C5-O6 0°; C4-C5-O7-N8 179°; C5-O7-N8-C9 180°; N8-C9-C10-C11 0°	0.00
2	C3-C4-C5-O6 -118°; C4-C5-O7-N8 -177°; C5-O7-N8-C9 -179°; N8-C9-C10-C11 -180°	0.01
3	C3-C4-C5-O6 110°; C4-C5-O7-N8 178°; C5-O7-N8-C9 179°; N8-C9-C10-C11 -1°	0.01
4	C3-C4-C5-O6 129°; C4-C5-O7-N8 -178°; C5-O7-N8-C9 -177°; N8-C9-C10-C11 0°	0.04
5	C3-C4-C5-O6 113°; C4-C5-O7-N8 -4°; C5-O7-N8-C9 174°; N8-C9-C10-C11 8°	0.10

### CC#CCC(=O)O/N=C/c1ccc(OC)cc1

conformer	shape	ΔE (kcal/mol)
1	C3-C4-C5-O6 112°; C4-C5-O7-N8 -4°; C5-O7-N8-C9 174°; N8-C9-C10-C11 6°; C12-C13-O14-C15 -179°	0.00
2	C3-C4-C5-O6 0°; C4-C5-O7-N8 0°; C5-O7-N8-C9 -180°; N8-C9-C10-C11 -180°; C12-C13-O14-C15 0°	0.05
3	C3-C4-C5-O6 -1°; C4-C5-O7-N8 179°; C5-O7-N8-C9 179°; N8-C9-C10-C11 0°; C12-C13-O14-C15 -180°	0.13
4	C3-C4-C5-O6 3°; C4-C5-O7-N8 -179°; C5-O7-N8-C9 -178°; N8-C9-C10-C11 0°; C12-C13-O14-C15 -1°	0.20
5	C3-C4-C5-O6 -126°; C4-C5-O7-N8 179°; C5-O7-N8-C9 -179°; N8-C9-C10-C11 1°; C12-C13-O14-C15 0°	0.25